**Enthalpies of isomers (computed, gas phase, 298.15 K)**

C14H11N5O (±0.9 kcal/mol):

{"isomer": "Cc1ccc(C(/C=N/O)=C\\c2cnncn2)c(C#N)c1", "enthalpy_above_the_lowest_of_these_kcal_per_mol": 85.8}
{"isomer": "ONc1cc(/C=N/c2cccnc2)cc2cncnc12", "enthalpy_above_the_lowest_of_these_kcal_per_mol": 53.2}
{"isomer": "c1ccc2c(NCc3ccc4[nH]cnc4n3)onc2c1", "enthalpy_above_the_lowest_of_these_kcal_per_mol": 39.6}
{"isomer": "O=C(Nc1ccccc1)Nc1ccc2nncnc2c1", "enthalpy_above_the_lowest_of_these_kcal_per_mol": 16.1}
{"isomer": "O=C(NC1CC1)c1ccc2ncc3cncnc3c2n1", "enthalpy_above_the_lowest_of_these_kcal_per_mol": 15.0}
{"isomer": "O=C(Nc1ccccc1)Nc1cccc2ncnnc12", "enthalpy_above_the_lowest_of_these_kcal_per_mol": 13.1}
{"isomer": "O=C(Nc1cccnc1)Nc1cncc2ncccc12", "enthalpy_above_the_lowest_of_these_kcal_per_mol": 0.0}

C5H10O (±0.16 kcal/mol):

{"isomer": "C[C@@H]1C[C@@H]1CO", "enthalpy_above_the_lowest_of_these_kcal_per_mol": 1.2}
{"isomer": "C[C@@H]1C[C@H]1CO", "enthalpy_above_the_lowest_of_these_kcal_per_mol": 0.0}